Tautomers, computed (isolated molecules, 298.15 K, machine-learned potential, ±0.8 kcal/mol):

tautomer A	tautomer B	ΔH (A to B) (kcal/mol)	ΔG (A to B) (kcal/mol)
CCc1ccccc1C#CCC(=O)N=c1nn[nH][nH]1	CCc1ccccc1C#CCC(=O)Nc1nnn[nH]1	-32.3	-32.3
CCc1ccccc1C#CCC(O)=Nc1nn[nH]n1	CCc1ccccc1C#CCC(=O)Nc1nnn[nH]1	-11.8	-12.1
CCc1ccccc1C#CCC(O)=Nc1nnn[nH]1	CCc1ccccc1C#CCC(=O)Nc1nnn[nH]1	-7.5	-8.0
CCc1ccccc1C#CCC(=O)Nc1nn[nH]n1	CCc1ccccc1C#CCC(=O)Nc1nnn[nH]1	-5.8	-5.9